Reaction enthalpies from bond strengths (calculated, isolated molecules, 298.15 K, bond dissociation enthalpies in kcal/mol, ±0.6 kcal/mol):

CCCOC(=O)c1cccc(N(C)C)c1 + Br -> CN(C)c1cccc(Br)c1 + CCCOC=O; broken C-C in CCCOC(=O)c1cccc(N(C)C)c1 107.5, Br-H in Br 87.2; formed C-Br in CN(C)c1cccc(Br)c1 82.3, C-H in CCCOC=O 98.8; ΔH 194.7 - 181.1 = 13.6 kcal/mol

CC(=O)c1nc(N)co1 + N -> CC(N)=O + Nc1cocn1; broken C-C in CC(=O)c1nc(N)co1 103.4, N-H in N 107.2; formed C-N in CC(N)=O 98.0, C-H in Nc1cocn1 118.9; ΔH 210.6 - 216.9 = -6.3 kcal/mol